## Proton affinities of C=CC1CCN(S(C)(=O)=O)CC1 (computed, isolated molecules, 298.15 K, ±0.02 eV)

| ion formed | atom | proton affinity (eV) |
| --- | --- | --- |
| C=CC1CCN(S(C)(=O)=[OH+])CC1 | O | 8.591 |